## Torsional profiles (computed, gas phase, the rest relaxed at each angle, atoms numbered as in the SMILES, hydrogens last, ±0.4 kJ/mol)

### Fc1ccc(/C=C/CBr)cc1

C6-C7-C8-Br9 angle (degrees): energy (kJ/mol)
- -150: 7.1
- -120: 0.0
- -90: 3.0
- -60: 10.8
- -30: 9.1
- 0: 6.2
- 30: 9.1
- 60: 10.8
- 90: 3.0
- 120: 0.0
- 150: 7.1
- 180: 14.7

### [SiH3][N@@]1C[C@@H]1c1ccc(Cl)cc1

C3-C4-C5-C6 angle (degrees): energy (kJ/mol)
- -150: 10.9
- -120: 8.4
- -90: 3.7
- -60: 0.1
- -30: 2.4
- 0: 9.7
- 30: 10.9
- 60: 8.6
- 90: 3.7
- 120: 0.0
- 150: 2.3
- 180: 9.5

### CSC(=O)C[SiH3]

S2-C3-C5-Si6 angle (degrees): energy (kJ/mol)
- -150: 3.0
- -120: 0.8
- -90: 0.2
- -60: 2.9
- -30: 9.2
- 0: 13.7
- 30: 9.2
- 60: 2.9
- 90: 0.2
- 120: 0.8
- 150: 3.0
- 180: 4.3

### Fc1ccc([C@@H]2CS2)cc1

C4-C5-C6-C7 angle (degrees): energy (kJ/mol)
- -150: 0.6
- -120: 1.0
- -90: 4.3
- -60: 6.1
- -30: 6.5
- 0: 5.2
- 30: 0.5
- 60: 1.2
- 90: 4.4
- 120: 6.1
- 150: 6.5
- 180: 5.2